# Geometry of NC(=O)c1cccc2cc[nH]c12, C9H8N2O, calculated (gas phase, Å, at the energy minimum)

20
NC(=O)c1cccc2cc[nH]c12 C9H8N2O
N -1.316 1.071 -0.947
C -0.251 -0.678 0.491
H -1.533 2.778 -2.205
C 2.129 0.761 -0.117
H 3.092 -0.686 1.130
N -1.463 -2.575 1.410
C 0.502 2.265 -1.495
H 1.055 -1.909 1.672
C -1.527 -1.389 0.746
H -0.601 -3.080 1.472
H -2.319 -3.096 1.463
H -2.262 0.751 -0.832
C 2.156 -0.354 0.706
C 0.984 -1.061 1.005
C 0.906 1.186 -0.644
H 3.041 1.296 -0.342
H 1.131 3.021 -1.931
C -0.852 2.158 -1.648
O -2.603 -0.922 0.390
C -0.267 0.462 -0.325

Rotational constants (GHz): 1.575, 0.919, 0.582